Isomers (calculated, isolated molecules, 298.15 K):

C4H4FN (±0.7 kJ/mol)

| isomer | ΔH relative to the lowest isomer listed (kJ/mol) |
| --- | --- |
| N#C[C@@H]1C[C@H]1F | 0.0 |
| N#C[C@@H]1C[C@@H]1F | 5.7 |

C5H6F3N3O (±2 kJ/mol)

| isomer | ΔH relative to the lowest isomer listed (kJ/mol) |
| --- | --- |
| N#C[C@@H](N)C(=O)NCC(F)(F)F | 0.0 |
| CCOc1nn[nH]c1C(F)(F)F | 150.3 |

C7H7BrS (±0.8 kJ/mol)

| isomer | ΔH relative to the lowest isomer listed (kJ/mol) |
| --- | --- |
| BrC/C=C/c1cccs1 | 0.0 |
| BrC/C=C\c1cccs1 | 6.4 |